Isomers, computed (isolated molecules, 298.15 K)

**C8H11BN2O5 (±3 kJ/mol)**

| isomer | relative enthalpy (kJ/mol) |
| --- | --- |
| Cc1cc(N)c(NO)c(B(O)O)c1C(=O)O | 0 |
| CCOCOB(O)c1nonc1C#CCO | 413 |

**C11H18O2 (±1 kJ/mol)**

| isomer | relative enthalpy (kJ/mol) |
| --- | --- |
| C=C[C@@H](OC/C=C/C(C)C)[C@H]1CO1 | 0 |
| C=C[C@@H](OC/C=C/C(C)C)[C@@H]1CO1 | 1 |
| C=C[C@@H](OC/C=C\C(C)C)[C@H]1CO1 | 3 |
| C=C[C@@H](OC/C=C\C(C)C)[C@@H]1CO1 | 5 |

**C12H11N (±1 kJ/mol)**

| isomer | relative enthalpy (kJ/mol) |
| --- | --- |
| C=CCc1cccc(/C=C/C#N)c1 | 0 |
| C=CCc1cccc(/C=C\C#N)c1 | 2 |

**C5H3N7O (±2 kJ/mol)**

| isomer | relative enthalpy (kJ/mol) |
| --- | --- |
| N#C[C@@H](c1nc[nH]n1)c1nnno1 | 0 |
| c1ncc(/N=N/c2cnon2)nn1 | 235 |

**C3H6ClNO (±0.7 kJ/mol)**

| isomer | relative enthalpy (kJ/mol) |
| --- | --- |
| O/C=N/CCCl | 0 |
| O/C=N\CCCl | 14 |

**C6H8O6 (±2 kJ/mol)**

| isomer | relative enthalpy (kJ/mol) |
| --- | --- |
| CC(=O)OCC(C(=O)O)C(=O)O | 0 |
| CC(=O)OOC(=O)CCC(=O)O | 242 |

**C16H26N5O2P (±4 kJ/mol)**

| isomer | relative enthalpy (kJ/mol) |
| --- | --- |
| C[C@@H](c1ccnc(C[C@@H](CO)[P@](C)CCN)n1)[C@@H](O)c1cn[nH]c1 | 0 |
| CP(C)[C@@]1(/C=N/c2ncco2)NC[C@@H]1NC(=O)NC1CCCCC1 | 4 |
| CN(C)[C@@]1(N(CC=O)c2nccnn2)CCC[C@H](P(C)C)[C@@H]1C=O | 180 |

**C9H13F3O2 (±1 kJ/mol)**

| isomer | relative enthalpy (kJ/mol) |
| --- | --- |
| COC(=O)[C@@H]1CCC[C@H](C(F)(F)F)C1 | 0 |
| COC(=O)[C@@H]1CCC[C@@H](C(F)(F)F)C1 | 0 |